## Conformers (computed, gas phase, atoms numbered as in the SMILES, hydrogens last, from a machine-learned potential, ±0.1 kcal/mol)

### O=C(NCN1CCC[C@@H](/C=N\O)[C@H]1Cl)n1cnnn1

conformer,shape,ΔE (kcal/mol)
1,O1-C2-N3-C4 6°; C2-N3-C4-N5 100°; N3-C4-N5-C6 -56°; C8-C9-C10-N11 -159°; C10-N11-O12-H31 178°; C4 on N5 equatorial; C10 on C9 equatorial; Cl14 on C13 axial,0.00
2,O1-C2-N3-C4 7°; C2-N3-C4-N5 119°; N3-C4-N5-C6 162°; C8-C9-C10-N11 -160°; C10-N11-O12-H31 178°; C4 on N5 equatorial; C10 on C9 equatorial; Cl14 on C13 axial,2.23
3,O1-C2-N3-C4 5°; C2-N3-C4-N5 79°; N3-C4-N5-C6 75°; C8-C9-C10-N11 -80°; C10-N11-O12-H31 -178°; C4 on N5 equatorial; C10 on C9 equatorial; Cl14 on C13 axial,2.29
4,O1-C2-N3-C4 2°; C2-N3-C4-N5 118°; N3-C4-N5-C6 160°; C8-C9-C10-N11 -81°; C10-N11-O12-H31 -178°; C4 on N5 equatorial; C10 on C9 equatorial; Cl14 on C13 axial,2.83
5,O1-C2-N3-C4 -158°; C2-N3-C4-N5 51°; N3-C4-N5-C6 76°; C8-C9-C10-N11 -160°; C10-N11-O12-H31 180°; C4 on N5 equatorial; C10 on C9 equatorial; Cl14 on C13 axial,5.93

### CC(=O)Oc1coc(C(C)=O)n1

conformer,shape,ΔE (kcal/mol)
1,C1-C2-O4-C5 180°; C2-O4-C5-C6 1°; O7-C8-C9-C10 180°,0.00
2,C1-C2-O4-C5 175°; C2-O4-C5-C6 106°; O7-C8-C9-C10 -180°,2.03
3,C1-C2-O4-C5 180°; C2-O4-C5-C6 1°; O7-C8-C9-C10 0°,2.17
4,C1-C2-O4-C5 174°; C2-O4-C5-C6 103°; O7-C8-C9-C10 -3°,4.50
5,C1-C2-O4-C5 7°; C2-O4-C5-C6 -121°; O7-C8-C9-C10 -180°,5.53

### FC(F)c1ccncc1C(F)(F)F

conformer,shape,ΔE (kcal/mol)
1,F1-C2-C4-C5 -3°; C8-C9-C10-F11 97°,0.00
2,F1-C2-C4-C5 102°; C8-C9-C10-F11 -18°,2.14

### COC(=O)[C@@H]1CCC[C@@H]([N+](=O)[O-])O1

conformer,shape,ΔE (kcal/mol)
1,C1-O2-C3-O4 -1°; O2-C3-C5-C6 -77°; C8-C9-N10-O11 116°; C3 on C5 equatorial; N10 on C9 axial,0.00
2,C1-O2-C3-O4 -1°; O2-C3-C5-C6 106°; C8-C9-N10-O11 117°; C3 on C5 equatorial; N10 on C9 axial,0.32
3,C1-O2-C3-O4 0°; O2-C3-C5-C6 -71°; C8-C9-N10-O11 97°; C3 on C5 axial; N10 on C9 equatorial,1.72
4,C1-O2-C3-O4 -1°; O2-C3-C5-C6 142°; C8-C9-N10-O11 97°; C3 on C5 axial; N10 on C9 equatorial,2.45

### COC(=O)[C@@H]1CCC[C@H]([N+](=O)[O-])O1

conformer,shape,ΔE (kcal/mol)
1,C1-O2-C3-O4 -1°; O2-C3-C5-C6 106°; C8-C9-N10-O11 82°; C3 on C5 equatorial; N10 on C9 equatorial,0.00
2,C1-O2-C3-O4 0°; O2-C3-C5-C6 120°; C8-C9-N10-O11 82°; C3 on C5 equatorial; N10 on C9 equatorial,0.03
3,C1-O2-C3-O4 -1°; O2-C3-C5-C6 -72°; C8-C9-N10-O11 -93°; C3 on C5 equatorial; N10 on C9 equatorial,0.46
4,C1-O2-C3-O4 8°; O2-C3-C5-C6 -155°; C8-C9-N10-O11 72°,0.51
5,C1-O2-C3-O4 2°; O2-C3-C5-C6 141°; C8-C9-N10-O11 -170°,2.21

### C#CCC(=O)/C=C\C=C

conformer,shape,ΔE (kcal/mol)
1,C2-C3-C4-O5 129°; C3-C4-C6-C7 -178°; C6-C7-C8-C9 -179°,0.00
2,C2-C3-C4-O5 0°; C3-C4-C6-C7 -179°; C6-C7-C8-C9 180°,0.91
3,C2-C3-C4-O5 109°; C3-C4-C6-C7 -3°; C6-C7-C8-C9 -175°,2.53
4,C2-C3-C4-O5 0°; C3-C4-C6-C7 0°; C6-C7-C8-C9 -180°,3.58